## Vibrations, computed (isolated molecules, harmonic)

### O=C[C@H](Br)CO, C3H5BrO2

Harmonic vibrations (cm^-1): 101, 153, 195, 254, 303, 348, 515, 580, 761, 873, 948, 1040, 1085, 1127, 1162, 1222, 1352, 1390, 1412, 1430, 1508, 1767, 2986, 3051, 3104, 3132, 3810
Zero-point energy: 2.207 eV
Entropy at 298.15 K (vibrations below 60 cm^-1 counted as 60): 351.0 J/(mol K)
Rotational constants (GHz): 4.177, 1.336, 1.068

### OC[C@H](Br)C1CC1, C5H9BrO

Harmonic vibrations (cm^-1): 79, 121, 151, 203, 282, 307, 358, 397, 572, 698, 772, 838, 845, 931, 934, 985, 1014, 1053, 1078, 1129, 1138, 1159, 1201, 1223, 1233, 1247, 1294, 1388, 1425, 1442, 1476, 1502, 1519, 3032, 3092, 3094, 3143, 3149, 3192, 3232, 3245, 3796
Zero-point energy: 3.656 eV
Entropy at 298.15 K (vibrations below 60 cm^-1 counted as 60): 374.7 J/(mol K)
Rotational constants (GHz): 2.215, 1.320, 0.913

### OC[C@H](Br)C1CCC1, C6H11BrO

Harmonic vibrations (cm^-1): 74, 107, 123, 146, 196, 292, 310, 373, 401, 474, 618, 657, 788, 804, 911, 940, 959, 964, 990, 1031, 1072, 1112, 1131, 1168, 1200, 1208, 1224, 1259, 1262, 1264, 1280, 1288, 1299, 1390, 1401, 1434, 1483, 1491, 1502, 1517, 3016, 3053, 3057, 3064, 3074, 3082, 3101, 3120, 3128, 3140, 3799
Zero-point energy: 4.450 eV
Entropy at 298.15 K (vibrations below 60 cm^-1 counted as 60): 396.7 J/(mol K)
Rotational constants (GHz): 1.982, 0.912, 0.651

### C=C(C)C(CO)CO, C6H12O2

Harmonic vibrations (cm^-1): 52, 122, 171, 181, 229, 240, 314, 330, 375, 408, 454, 558, 612, 700, 739, 836, 902, 934, 955, 977, 986, 1026, 1061, 1077, 1114, 1136, 1223, 1245, 1256, 1319, 1365, 1388, 1403, 1417, 1434, 1451, 1469, 1490, 1501, 1513, 1526, 1693, 2991, 3010, 3029, 3036, 3087, 3088, 3100, 3129, 3145, 3246, 3753, 3774
Zero-point energy: 4.809 eV
Entropy at 298.15 K (vibrations below 60 cm^-1 counted as 60): 388.4 J/(mol K)
Rotational constants (GHz): 2.555, 1.671, 1.390

### CC(C)C(CO)CO, C6H14O2

Harmonic vibrations (cm^-1): 49, 99, 140, 208, 224, 245, 275, 294, 338, 388, 413, 421, 504, 534, 690, 800, 883, 929, 948, 958, 979, 989, 1034, 1106, 1117, 1170, 1176, 1197, 1224, 1246, 1264, 1312, 1348, 1367, 1381, 1404, 1409, 1422, 1451, 1458, 1493, 1501, 1510, 1517, 1528, 1545, 2988, 3000, 3021, 3024, 3027, 3067, 3069, 3096, 3102, 3104, 3117, 3128, 3788, 3861
Zero-point energy: 5.448 eV
Entropy at 298.15 K (vibrations below 60 cm^-1 counted as 60): 399.4 J/(mol K)
Rotational constants (GHz): 2.317, 1.763, 1.228

### C[S@](=O)C(CO)CO, C4H10O3S

Harmonic vibrations (cm^-1): 72, 107, 172, 184, 207, 244, 271, 306, 337, 382, 465, 527, 630, 660, 690, 711, 865, 944, 955, 975, 988, 1069, 1088, 1096, 1123, 1189, 1222, 1268, 1326, 1335, 1389, 1421, 1429, 1454, 1458, 1475, 1508, 1513, 3036, 3038, 3048, 3066, 3111, 3113, 3155, 3161, 3702, 3798
Zero-point energy: 4.047 eV
Entropy at 298.15 K (vibrations below 60 cm^-1 counted as 60): 395.9 J/(mol K)
Rotational constants (GHz): 2.717, 1.218, 1.092